# Computed vibrations (gas phase, harmonic)

## C=C(C)[C@@H]1C[C@H]1CCl, C7H11Cl

Vibrational wavenumbers, cm⁻¹: 47, 76, 116, 182, 198, 260, 338, 392, 414, 488, 537, 706, 736, 791, 818, 891, 913, 937, 951, 969, 1031, 1040, 1066, 1074, 1108, 1130, 1141, 1224, 1249, 1270, 1293, 1370, 1415, 1442, 1456, 1486, 1492, 1500, 1510, 1705, 3031, 3084, 3092, 3130, 3131, 3144, 3148, 3150, 3172, 3236, 3240
Zero-point energy: 426.6 kJ/mol
Entropy at 298.15 K (vibrations below 60 cm^-1 counted as 60): 394.6 J/(mol K)
Rotational constants (GHz): 2.804, 1.016, 0.786

## C=C(C)[C@@H]1C[C@@H]1F, C6H9F

Vibrational wavenumbers, cm⁻¹: 60, 134, 196, 238, 361, 404, 410, 513, 617, 704, 774, 809, 842, 918, 946, 1002, 1026, 1048, 1058, 1082, 1107, 1132, 1175, 1234, 1265, 1395, 1404, 1425, 1449, 1487, 1492, 1502, 1709, 3029, 3091, 3129, 3138, 3151, 3155, 3194, 3240, 3250
Zero-point energy: 354.7 kJ/mol
Entropy at 298.15 K (vibrations below 60 cm^-1 counted as 60): 353.3 J/(mol K)
Rotational constants (GHz): 3.920, 2.129, 1.808

## C=C(C)[C@@H]1C[C@@H]1N, C6H11N

Vibrational wavenumbers, cm⁻¹: 64, 178, 226, 244, 263, 368, 403, 420, 508, 588, 717, 755, 804, 844, 874, 898, 914, 977, 1016, 1054, 1070, 1074, 1105, 1140, 1175, 1248, 1272, 1323, 1384, 1414, 1424, 1455, 1485, 1500, 1515, 1660, 1689, 3034, 3104, 3105, 3133, 3141, 3150, 3163, 3230, 3244, 3506, 3591
Zero-point energy: 421.4 kJ/mol
Entropy at 298.15 K (vibrations below 60 cm^-1 counted as 60): 356.8 J/(mol K)
Rotational constants (GHz): 4.020, 1.962, 1.878